**Tautomeric equilibria (computed, gas phase, 298.15 K, machine-learned potential, ±2 kJ/mol)**

| tautomer A | tautomer B | ΔH (A to B) (kJ/mol) | ΔG (A to B) (kJ/mol) | B at equilibrium (%) |
| --- | --- | --- | --- | --- |
| CN(C)CCCCC(=O)O | CN(C)CCCC=C(O)O | 80.6 | 85.8 | <1 |
| CP(C)C(=O)CCC(=O)S(C)(=O)=O | CP(C)C(O)=CC=C(O)S(C)(=O)=O | 50.8 | 55.5 | <1 |
| CP(C)C(=O)CCC(=O)S(C)(=O)=O | CP(C)C(=O)CC=C(O)S(C)(=O)=O | 33.7 | 33.5 | <1 |
| CP(C)C(=O)CCC(=O)S(C)(=O)=O | CP(C)C(O)=CCC(=O)S(C)(=O)=O | 34.0 | 36.9 | <1 |
| COCOc1c(Cl)nnc(F)c1O | COCOc1c(Cl)[nH]nc(F)c1=O | 7.0 | 5.1 | 11 |
| CN=C(CC(C)=O)CC(F)F | CN=C(C=C(C)O)CC(F)F | 31.8 | 35.1 | <1 |
| CN=C(CC(C)=O)CC(F)F | C=C(O)CC(CC(F)F)=NC | 47.8 | 50.3 | <1 |
| CN=C(CC(C)=O)CC(F)F | CNC(C=C(C)O)=CC(F)F | 31.0 | 35.5 | <1 |
| CN=C(CC(C)=O)CC(F)F | C=C(O)C=C(CC(F)F)NC | 44.3 | 48.8 | <1 |
| CC(=O)Nc1cc(C(C)(C)C)[nH]n1 | C=C(O)Nc1cc(C(C)(C)C)n[nH]1 | 115.5 | 117.1 | <1 |
| CC(=O)Nc1cc(C(C)(C)C)[nH]n1 | C=C(O)N=C1CC(C(C)(C)C)=NN1 | 149.1 | 151.6 | <1 |
| CC(=O)Nc1cc(C(C)(C)C)[nH]n1 | CC(=O)Nc1cc(C(C)(C)C)n[nH]1 | 2.0 | 3.5 | 19 |
| CC(=O)Nc1cc(C(C)(C)C)[nH]n1 | CC(=O)N=C1CC(C(C)(C)C)=NN1 | 56.9 | 59.1 | <1 |
| Nc1ccc2nc(Cl)[nH]c2c1 | Nc1ccc2[nH]c(Cl)nc2c1 | 1.7 | 1.6 | 35 |
| C=C(C)C(C=O)CN | C=C(C)C(=CO)CN | 3.0 | 7.5 | 5 |